**Isomers, computed (isolated molecules, 298.15 K)**

C13H14O2 (±3 kJ/mol)

isomer: relative enthalpy (kJ/mol)
COc1ccc([C@@H]2CC=CC(=O)C2)cc1: 0
C=CCOC(=O)c1cccc(C2CC2)c1: 42
C=C/C=C(\OC)C(=O)c1ccc(C)cc1: 72
CC#CCC(=O)[C@@H](O)c1ccc(C)cc1: 84
CC(=O)Cc1cccc(/C=C/[C@@H]2CO2)c1: 91
C#CC[C@@H](CC=O)COc1ccccc1: 159

C7H12O2 (±0.8 kJ/mol)

CC/C(C)=C/OC(C)=O: 0
CC/C(C)=C\OC(C)=O: 1

C3H6O3 (±0.7 kJ/mol)

O/C=C(\O)CO: 0
O/C=C(/O)CO: 21

C6H8O3 (±0.8 kJ/mol)

O=C(C[C@@H]1CO1)[C@H]1CO1: 0
O=C(C[C@@H]1CO1)[C@@H]1CO1: 3

C7H9F2NOS (±0.9 kJ/mol)

C=C[C@@H](S/C=C\C(N)=O)C(F)F: 0
C=C[C@@H](S/C=C/C(N)=O)C(F)F: 1

C12H25N3O2S2 (±1.2 kJ/mol)

N[C@@H](NS(=O)(=O)[C@H]1CCCCSC1)C1CCNCC1: 0
N[C@@H](NS(=O)(=O)[C@@H]1CCCCSC1)C1CCNCC1: 5

C12H17F3N4OS (±1.3 kJ/mol)

CO[C@@H]1C[C@H](N(C)C(F)F)N[C@@]1(F)Sc1cccc(N)n1: 0
CO[C@@H]1C[C@@H](N(C)C(F)F)N[C@]1(F)Sc1cccc(N)n1: 4
CO[C@@H]1C[C@H](N(C)C(F)F)N[C@]1(F)Sc1cccc(N)n1: 10
CO[C@@H]1C[C@@H](N(C)C(F)F)N[C@@]1(F)Sc1cccc(N)n1: 14

C7H13BO3 (±2 kJ/mol)

CC[C@@H]1CC[C@H](B(O)O)C1=O: 0
OB(O)[C@@]12CCC[C@@H]1COC2: 70
OCC[C@@H]1CCC=C1B(O)O: 71
OB(O)/C=C(\O)CC1CCC1: 115